**Computed enthalpies of homolysis (isolated molecules, 298.15 K, machine-learned potential, ±0.5 kcal/mol)**

O=C(Cc1ccccc1)NC[N+](=O)[O-]:

{"bond": "C-N", "radicals_formed": "[CH2]NC(=O)Cc1ccccc1 + O=[N+][O-]", "enthalpy_of_homolysis_kcal_per_mol": 55.7}
{"bond": "C-C", "radicals_formed": "O=[C]NC[N+](=O)[O-] + benzyl radical ([CH2]c1ccccc1)", "enthalpy_of_homolysis_kcal_per_mol": 79.7}
{"bond": "C-H", "radicals_formed": "O=C(Cc1ccccc1)N[CH][N+](=O)[O-] + hydrogen atom ([H])", "enthalpy_of_homolysis_kcal_per_mol": 88.4}
{"bond": "C-H", "radicals_formed": "O=C([CH]c1ccccc1)NC[N+](=O)[O-] + hydrogen atom ([H])", "enthalpy_of_homolysis_kcal_per_mol": 88.6}
{"bond": "C-N", "radicals_formed": "O=[C]Cc1ccccc1 + [NH]C[N+](=O)[O-]", "enthalpy_of_homolysis_kcal_per_mol": 98.0}
{"bond": "C-N", "radicals_formed": "[NH]C(=O)Cc1ccccc1 + [CH2][N+](=O)[O-]", "enthalpy_of_homolysis_kcal_per_mol": 98.5}
{"bond": "C-C", "radicals_formed": "[CH2]C(=O)NC[N+](=O)[O-] + phenyl radical ([c]1ccccc1)", "enthalpy_of_homolysis_kcal_per_mol": 100.5}
{"bond": "N-H", "radicals_formed": "O=C(Cc1ccccc1)[N]C[N+](=O)[O-] + hydrogen atom ([H])", "enthalpy_of_homolysis_kcal_per_mol": 111.8}
{"bond": "C-H", "radicals_formed": "O=C(Cc1c[c]ccc1)NC[N+](=O)[O-] + hydrogen atom ([H])", "enthalpy_of_homolysis_kcal_per_mol": 112.9}
{"bond": "C-H", "radicals_formed": "O=C(Cc1[c]cccc1)NC[N+](=O)[O-] + hydrogen atom ([H])", "enthalpy_of_homolysis_kcal_per_mol": 112.9}
{"bond": "C-H", "radicals_formed": "O=C(Cc1cc[c]cc1)NC[N+](=O)[O-] + hydrogen atom ([H])", "enthalpy_of_homolysis_kcal_per_mol": 113.1}

OCOCn1cnnn1:

{"bond": "C-O", "radicals_formed": "[O]CO + [CH2]n1cnnn1", "enthalpy_of_homolysis_kcal_per_mol": 82.8}
{"bond": "C-O", "radicals_formed": "[CH2]O + [O]Cn1cnnn1", "enthalpy_of_homolysis_kcal_per_mol": 92.1}
{"bond": "C-H", "radicals_formed": "OCO[CH]n1cnnn1 + hydrogen atom ([H])", "enthalpy_of_homolysis_kcal_per_mol": 96.6}
{"bond": "C-H", "radicals_formed": "O[CH]OCn1cnnn1 + hydrogen atom ([H])", "enthalpy_of_homolysis_kcal_per_mol": 97.1}
{"bond": "C-N", "radicals_formed": "[CH2]OCO + C1=NN=N[N]1", "enthalpy_of_homolysis_kcal_per_mol": 98.8}
{"bond": "C-O", "radicals_formed": "hydroxyl radical ([OH]) + [CH2]OCn1cnnn1", "enthalpy_of_homolysis_kcal_per_mol": 99.7}
{"bond": "O-H", "radicals_formed": "[O]COCn1cnnn1 + hydrogen atom ([H])", "enthalpy_of_homolysis_kcal_per_mol": 105.8}
{"bond": "C-H", "radicals_formed": "OCOCn1[c]nnn1 + hydrogen atom ([H])", "enthalpy_of_homolysis_kcal_per_mol": 121.6}